Isomers (computed, isolated molecules, 298.15 K)

C8H15NO (±0.2 kcal/mol):

isomer,ΔH relative to the lowest isomer listed (kcal/mol)
C1C[C@H]2CCOCC[C@H]2N1,0.0
C1C[C@H]2CCOCC[C@@H]2N1,0.7

C8H11BS (±0.5 kcal/mol):

isomer,ΔH relative to the lowest isomer listed (kcal/mol)
SCBCc1ccccc1,0.0
C=CCBCc1cccs1,19.3

C10H19B2N3O6S3 (±0.3 kcal/mol):

isomer,ΔH relative to the lowest isomer listed (kcal/mol)
COB(O)[C@H]1CC[C@@H](S(C)(=O)=O)[C@@](S)(Sc2nncn2B(O)O)C1,0.0
COB(O)[C@H]1CC[C@H](S(C)(=O)=O)[C@](S)(Sc2nncn2B(O)O)C1,6.8
COB(O)[C@H]1CC[C@H](S(C)(=O)=O)[C@@](S)(Sc2nncn2B(O)O)C1,7.3
COB(O)[C@H]1CC[C@@H](S(C)(=O)=O)[C@](S)(Sc2nncn2B(O)O)C1,11.9

C10H7N7 (±0.7 kcal/mol):

isomer,ΔH relative to the lowest isomer listed (kcal/mol)
c1ncc2cncc(/N=N/c3c[nH]cn3)c2n1,0.0
c1cnnc(Cc2nnc3cncnc3n2)c1,16.5

C8H10BF3N4O5 (±0.3 kcal/mol):

isomer,ΔH relative to the lowest isomer listed (kcal/mol)
Cc1nnc(B(OC/C=N\O)OC(=O)NCC(F)(F)F)o1,0.0
Cc1nnc(B(OC/C=N/O)OC(=O)NCC(F)(F)F)o1,0.2

C9H12N2SSi (±0.6 kcal/mol):

isomer,ΔH relative to the lowest isomer listed (kcal/mol)
C[Si](C)(C)c1nc2ncccc2s1,0.0
C[Si](C)(C)c1cncc2nscc12,14.4